Conformers (computed, gas phase, atoms numbered as in the SMILES, hydrogens last, ±0.004 eV)

CSC/C=C\CF:

| conformer | shape | ΔE (eV) |
| --- | --- | --- |
| 1 | C1-S2-C3-C4 -69°; S2-C3-C4-C5 108°; C4-C5-C6-F7 -118° | 0.000 |
| 2 | C1-S2-C3-C4 66°; S2-C3-C4-C5 -109°; C4-C5-C6-F7 -119° | 0.020 |
| 3 | C1-S2-C3-C4 67°; S2-C3-C4-C5 -112°; C4-C5-C6-F7 14° | 0.053 |
| 4 | C1-S2-C3-C4 -173°; S2-C3-C4-C5 -86°; C4-C5-C6-F7 -125° | 0.063 |
| 5 | C1-S2-C3-C4 -58°; S2-C3-C4-C5 -73°; C4-C5-C6-F7 -136° | 0.073 |

16
CSC/C=C\CF conformer 1, 0.000 eV
C 1.14 1.34 -1.22
S 2.30 0.56 -0.08
C 1.24 -0.78 0.53
C 0.12 -0.25 1.36
C -1.17 -0.19 1.03
C -1.78 -0.69 -0.24
F -2.35 0.39 -0.92
H 0.23 1.64 -0.71
H 1.64 2.22 -1.62
H 0.90 0.66 -2.04
H 1.90 -1.41 1.13
H 0.90 -1.37 -0.32
H 0.43 0.17 2.31
H -1.86 0.26 1.73
H -1.05 -1.15 -0.90
H -2.58 -1.40 -0.04

16
CSC/C=C\CF conformer 2, 0.020 eV
C -1.98 0.48 -0.77
S -0.80 1.10 -1.97
C 0.72 0.94 -0.98
C 1.05 -0.49 -0.71
C 0.96 -1.12 0.47
C 0.54 -0.52 1.76
F 1.58 -0.60 2.68
H -2.02 1.12 0.11
H -2.96 0.49 -1.25
H -1.74 -0.54 -0.48
H 0.63 1.53 -0.08
H 1.50 1.38 -1.60
H 1.34 -1.07 -1.57
H 1.22 -2.17 0.52
H 0.27 0.53 1.67
H -0.30 -1.06 2.19

16
CSC/C=C\CF conformer 3, 0.053 eV
C 1.74 -0.98 -0.97
S 0.32 -1.19 -2.07
C -1.01 -0.70 -0.93
C -0.92 0.76 -0.59
C -0.62 1.32 0.58
C -0.33 0.69 1.90
F -0.06 -0.66 1.82
H 2.62 -1.22 -1.56
H 1.67 -1.66 -0.12
H 1.80 0.04 -0.62
H -1.92 -0.89 -1.50
H -0.99 -1.34 -0.06
H -1.09 1.42 -1.43
H -0.60 2.41 0.62
H 0.55 1.17 2.35
H -1.17 0.82 2.58

16
CSC/C=C\CF conformer 4, 0.063 eV
C 0.72 -2.51 1.32
S -0.34 -1.06 1.28
C 0.77 0.07 0.39
C 0.16 1.44 0.37
C -0.72 1.88 -0.54
C -1.24 1.08 -1.68
F -1.00 1.75 -2.87
H 0.16 -3.31 1.80
H 1.62 -2.31 1.90
H 0.99 -2.82 0.32
H 1.72 0.10 0.92
H 0.94 -0.31 -0.61
H 0.43 2.09 1.19
H -1.10 2.88 -0.46
H -0.77 0.10 -1.75
H -2.32 0.95 -1.60

COP(=O)(C[S@](C)=O)OC:

| conformer | shape | ΔE (eV) |
| --- | --- | --- |
| 1 | C1-O2-P3-O4 57°; O2-P3-C5-S6 -178°; P3-C5-S6-C7 69°; O2-P3-O9-C10 153° | 0.000 |
| 2 | C1-O2-P3-O4 -27°; O2-P3-C5-S6 -73°; P3-C5-S6-C7 -80°; O2-P3-O9-C10 73° | 0.041 |
| 3 | C1-O2-P3-O4 32°; O2-P3-C5-S6 180°; P3-C5-S6-C7 -76°; O2-P3-O9-C10 -80° | 0.057 |
| 4 | C1-O2-P3-O4 -57°; O2-P3-C5-S6 171°; P3-C5-S6-C7 175°; O2-P3-O9-C10 -156° | 0.073 |
| 5 | C1-O2-P3-O4 34°; O2-P3-C5-S6 -56°; P3-C5-S6-C7 -90°; O2-P3-O9-C10 -73° | 0.119 |